Dissociation curves, calculated (isolated molecules, molecules kept rigid in the shapes that they have in contact, zero with the same shapes far apart, from a machine-learned potential, ±0.4 kJ/mol)

**dimethylamine (CNC) and ethane (CC), N···C**

distance (Å)	energy (kJ/mol)
3.25	-2.4
3.45	-6.6
3.65	-7.5
3.85	-7.0
4.05	-6.0
4.35	-4.4
4.65	-3.1
5.15	-1.7
5.65	-1.0
6.65	-0.4
7.65	-0.2
9.65	0.0

**CCCCC=O and pyrrole (c1cc[nH]c1), O···H**

distance (Å)	energy (kJ/mol)
1.58	-15.5
1.78	-31.3
1.98	-34.8
2.18	-33.0
2.38	-29.2
2.68	-23.1
2.98	-17.8
3.48	-11.5
3.98	-7.5
4.98	-3.4
5.98	-1.7
7.98	-0.7

**COCCCO and fluorobenzene (Fc1ccccc1), O···C**

distance (Å)	energy (kJ/mol)
2.96	-12.5
3.16	-20.8
3.36	-22.7
3.56	-21.6
3.76	-19.4
4.06	-15.6
4.36	-12.2
4.86	-8.1
5.36	-5.4
6.36	-2.5
7.36	-1.3
9.36	-0.4

**CSCO[SiH3] and N-methylacetamide (CNC(C)=O), S···N**

distance (Å)	energy (kJ/mol)
3.29	-19.8
3.49	-28.4
3.69	-30.6
3.89	-29.3
4.09	-26.3
4.39	-21.1
4.69	-16.3
5.19	-10.5
5.69	-6.8
6.69	-3.1
7.69	-1.6
9.69	-0.5